Enthalpies of homolysis (calculated, gas phase, 298.15 K, ±1.9 kJ/mol)

CC(CO)C(N)=O

| bond | radicals formed | enthalpy of homolysis (kJ/mol) |
| --- | --- | --- |
| N-H | CC(CO)C([NH])=O + [H] | 472 |
| O-H | CC(C[O])C(N)=O + [H] | 443 |
| C-H | [CH2]C(CO)C(N)=O + [H] | 423 |
| C-N | CC([C]=O)CO + [NH2] | 417 |
| C-O | [CH2]C(C)C(N)=O + [OH] | 407 |
| C-H | CC([CH]O)C(N)=O + [H] | 393 |
| C-H | C[C](CO)C(N)=O + [H] | 390 |
| C-C | C[CH]CO + N[C]=O | 369 |
| C-C | [CH3] + NC(=O)[CH]CO | 356 |
| C-C | C[CH]C(N)=O + [CH2]O | 343 |

CC(CO)C1CO1

| bond | radicals formed | enthalpy of homolysis (kJ/mol) |
| --- | --- | --- |
| O-H | CC(C[O])C1CO1 + [H] | 443 |
| C-H | CC(CO)C1[CH]O1 + [H] | 434 |
| C-H | CC(CO)[C]1CO1 + [H] | 429 |
| C-H | [CH2]C(CO)C1CO1 + [H] | 427 |
| C-C | C[CH]CO + [CH]1CO1 | 404 |
| C-H | C[C](CO)C1CO1 + [H] | 400 |
| C-O | [CH2]C(C)C1CO1 + [OH] | 400 |
| C-H | CC([CH]O)C1CO1 + [H] | 390 |
| C-C | [CH3] + OC[CH]C1CO1 | 371 |
| C-C | C[CH]C1CO1 + [CH2]O | 353 |

CC(CO)CC(=O)O

| bond | radicals formed | enthalpy of homolysis (kJ/mol) |
| --- | --- | --- |
| C-O | CC(CO)C[C]=O + [OH] | 461 |
| O-H | CC(CO)CC([O])=O + [H] | 461 |
| O-H | CC(C[O])CC(=O)O + [H] | 440 |
| C-H | [CH2]C(CO)CC(=O)O + [H] | 427 |
| C-H | C[C](CO)CC(=O)O + [H] | 407 |
| C-O | [CH2]C(C)CC(=O)O + [OH] | 400 |
| C-H | CC([CH]C(=O)O)CO + [H] | 400 |
| C-C | [CH2]C(C)CO + O=[C]O | 394 |
| C-H | CC([CH]O)CC(=O)O + [H] | 391 |
| C-C | [CH3] + O=C(O)C[CH]CO | 372 |
| C-C | C[CH]CC(=O)O + [CH2]O | 362 |
| C-C | C[CH]CO + [CH2]C(=O)O | 361 |

CC(CO)CC=O

| bond | radicals formed | enthalpy of homolysis (kJ/mol) |
| --- | --- | --- |
| O-H | CC(C[O])CC=O + [H] | 439 |
| C-H | [CH2]C(CO)CC=O + [H] | 427 |
| C-H | C[C](CO)CC=O + [H] | 405 |
| C-O | [CH2]C(C)CC=O + [OH] | 400 |
| C-H | CC([CH]O)CC=O + [H] | 392 |
| C-H | CC([CH]C=O)CO + [H] | 380 |
| C-H | CC(CO)C[C]=O + [H] | 376 |
| C-C | [CH3] + O=CC[CH]CO | 370 |
| C-C | C[CH]CC=O + [CH2]O | 361 |
| C-C | [CH2]C(C)CO + [CH]=O | 354 |
| C-C | C[CH]CO + [CH2]C=O | 346 |

CC(CO)CCC(=O)O

| bond | radicals formed | enthalpy of homolysis (kJ/mol) |
| --- | --- | --- |
| C-O | CC(CO)CC[C]=O + [OH] | 463 |
| O-H | CC(CO)CCC([O])=O + [H] | 461 |
| O-H | CC(C[O])CCC(=O)O + [H] | 445 |
| C-H | [CH2]C(CO)CCC(=O)O + [H] | 422 |
| C-H | CC([CH]CC(=O)O)CO + [H] | 415 |
| C-H | C[C](CO)CCC(=O)O + [H] | 404 |
| C-O | [CH2]C(C)CCC(=O)O + [OH] | 402 |
| C-C | [CH2]CC(C)CO + O=[C]O | 398 |
| C-H | CC([CH]O)CCC(=O)O + [H] | 393 |
| C-H | CC(CO)C[CH]C(=O)O + [H] | 386 |
| C-C | C[CH]CO + [CH2]CC(=O)O | 376 |
| C-C | [CH3] + O=C(O)CC[CH]CO | 374 |
| C-C | [CH2]C(C)CO + [CH2]C(=O)O | 366 |
| C-C | C[CH]CCC(=O)O + [CH2]O | 363 |

CC(CO)CCc1ccccc1

| bond | radicals formed | enthalpy of homolysis (kJ/mol) |
| --- | --- | --- |
| C-H | CC(CO)CCc1cc[c]cc1 + [H] | 473 |
| C-H | CC(CO)CCc1c[c]ccc1 + [H] | 471 |
| C-H | CC(CO)CCc1[c]cccc1 + [H] | 469 |
| O-H | CC(C[O])CCc1ccccc1 + [H] | 438 |
| C-C | [CH2]CC(C)CO + [c]1ccccc1 | 431 |
| C-H | [CH2]C(CO)CCc1ccccc1 + [H] | 423 |
| C-H | CC([CH]Cc1ccccc1)CO + [H] | 410 |
| C-H | C[C](CO)CCc1ccccc1 + [H] | 400 |
| C-H | CC([CH]O)CCc1ccccc1 + [H] | 398 |
| C-O | [CH2]C(C)CCc1ccccc1 + [OH] | 394 |
| C-C | [CH3] + OC[CH]CCc1ccccc1 | 373 |
| C-C | C[CH]CO + [CH2]Cc1ccccc1 | 371 |
| C-H | CC(CO)C[CH]c1ccccc1 + [H] | 364 |
| C-C | C[CH]CCc1ccccc1 + [CH2]O | 356 |
| C-C | [CH2]C(C)CO + [CH2]c1ccccc1 | 323 |